Distorted molecules, computed positions (Å) and forces (eV/Å, ±0.009). Atoms in the order of the SMILES, hydrogens last

COC(=O)[C@@H]1CC[C@H](C(N)=O)C1=O

Energy above the relaxed shape: 7.150 eV

C1: at (1.237, 3.485, -1.037); force (7.547, 16.415, 3.043)
O2: at (0.443, 2.649, -1.178); force (-11.735, -13.824, 0.102)
C3: at (0.200, 1.822, -0.107); force (2.750, -3.682, 2.708)
O4: at (0.817, 1.793, 0.988); force (-1.257, 2.153, -3.002)
C5: at (-0.562, 0.497, -0.301); force (-4.957, 4.906, -4.826)
C6: at (-1.510, 0.108, 0.788); force (-0.117, 4.394, 0.492)
C7: at (-1.706, -1.261, 0.488); force (-5.966, -2.806, -1.917)
C8: at (-0.496, -1.918, -0.120); force (-2.471, 3.626, 0.595)
C9: at (0.254, -2.532, 0.934); force (9.500, 1.789, -14.844)
N10: at (1.595, -2.860, 0.378); force (-1.369, -1.588, 4.586)
O11: at (-0.038, -2.865, 1.913); force (-5.051, -4.371, 14.727)
C12: at (0.155, -0.718, -0.729); force (-0.072, 1.563, 2.235)
O13: at (1.248, -0.575, -1.133); force (3.126, -0.827, -2.180)
H14: at (1.252, 4.115, -1.916); force (0.149, 0.446, -0.281)
H15: at (0.996, 4.306, -0.102); force (0.136, -1.629, -2.046)
H16: at (2.203, 3.351, -0.787); force (3.490, -1.824, 0.741)
H17: at (-1.326, 0.831, -1.304); force (1.841, -1.322, 2.225)
H18: at (-2.402, 0.798, 1.016); force (0.810, -1.233, -1.272)
H19: at (-0.985, 0.354, 1.667); force (1.111, -0.712, 1.592)
H20: at (-2.165, -1.722, 1.346); force (0.208, -0.960, 0.130)
H21: at (-2.645, -1.369, -0.392); force (2.477, 0.506, 2.319)
H22: at (-0.911, -2.470, -0.862); force (-0.239, -2.682, -2.027)
H23: at (2.152, -3.241, 1.243); force (-0.705, 1.246, -2.959)
H24: at (1.942, -2.332, -0.387); force (0.791, 0.415, -0.142)

CSc1ccc(C(F)(F)F)[nH]1

Energy above the relaxed shape: 4.531 eV

C1: at (1.816, -1.129, -2.502); force (1.046, -1.076, 0.378)
S2: at (0.633, 0.092, -2.454); force (-1.897, 1.759, 2.172)
C3: at (0.272, 0.019, -0.657); force (-0.101, -0.081, -2.918)
C4: at (0.589, -0.941, 0.277); force (-0.872, 2.315, 0.272)
C5: at (-0.136, -0.372, 1.471); force (14.412, -25.008, 7.343)
C6: at (-0.662, 0.557, 1.186); force (-14.689, 22.627, -6.005)
C7: at (-1.632, 1.306, 1.976); force (-3.719, 1.158, 5.387)
F8: at (-1.367, 1.235, 3.352); force (-0.099, -1.655, -1.593)
F9: at (-3.105, 0.874, 1.909); force (4.038, 0.635, -0.479)
F10: at (-1.706, 2.623, 1.906); force (0.071, 0.142, -2.306)
N11: at (-0.581, 0.984, -0.140); force (1.574, -1.521, -0.328)
H12: at (2.031, -1.164, -3.542); force (1.270, 0.210, -0.821)
H13: at (2.636, -0.924, -1.786); force (-0.200, -0.337, -0.880)
H14: at (1.378, -2.097, -2.381); force (-0.219, -0.699, 0.797)
H15: at (1.316, -1.726, 0.182); force (-0.215, -0.093, 0.207)
H16: at (-0.043, -1.021, 2.435); force (-0.602, 1.950, -1.735)
H17: at (-1.067, 1.709, -0.656); force (0.202, -0.325, 0.510)

C=C(C)[C@@H](Br)Cc1ccccc1

Energy above the relaxed shape: 6.912 eV

C1: at (0.280, 1.756, 1.748); force (1.030, 14.662, -14.630)
C2: at (-0.612, 1.902, 0.720); force (2.547, -8.438, 10.765)
C3: at (-0.599, 2.648, -0.317); force (-0.107, 6.564, -10.213)
C4: at (-1.474, 0.739, 0.891); force (-2.538, -5.129, 0.434)
Br5: at (-3.339, 1.374, 1.070); force (-0.363, 0.066, 0.250)
C6: at (-1.595, -0.370, -0.283); force (5.471, 3.689, -2.812)
C7: at (-0.169, -1.245, -0.427); force (-4.430, 9.235, -4.427)
C8: at (0.124, -2.112, 0.454); force (-6.275, -2.385, 4.942)
C9: at (1.172, -2.810, 0.298); force (7.098, -4.883, 1.176)
C10: at (2.197, -2.371, -0.555); force (2.115, -5.754, 2.508)
C11: at (1.983, -1.358, -1.308); force (2.085, 4.629, -7.020)
C12: at (0.757, -0.776, -1.339); force (-1.190, 2.671, -1.537)
H13: at (1.204, 2.509, 1.641); force (-1.896, -1.304, 0.395)
H14: at (0.434, 1.234, 2.398); force (1.625, -10.867, 12.626)
H15: at (0.044, 3.531, -0.412); force (0.247, -0.260, 0.930)
H16: at (-1.593, 3.071, -0.469); force (-0.288, -0.012, -0.377)
H17: at (-0.340, 2.142, -1.314); force (-0.581, 0.120, 1.319)
H18: at (-1.252, 0.030, 1.870); force (-0.553, 2.384, -2.233)
H19: at (-1.699, 0.292, -1.307); force (0.110, -1.841, 2.320)
H20: at (-2.312, -1.085, -0.287); force (-2.728, -1.567, 0.798)
H21: at (-0.758, -2.401, 1.090); force (1.342, -0.020, -0.074)
H22: at (1.374, -3.714, 0.909); force (-0.178, 0.691, -0.433)
H23: at (3.111, -2.992, -0.733); force (-0.896, 0.591, 0.630)
H24: at (2.710, -1.032, -2.250); force (-1.466, -0.874, 2.911)
H25: at (0.605, 0.106, -2.103); force (-0.181, -1.964, 1.754)

OB(O)/N=C\C=C\OC(F)(F)F

Energy above the relaxed shape: 7.877 eV

O1: at (-1.855, -1.942, 2.091); force (0.999, -9.280, -7.681)
B2: at (-2.029, -0.799, 2.163); force (-0.886, 15.843, -2.601)
O3: at (-1.924, -0.082, 3.332); force (-0.260, -0.884, 0.144)
N4: at (-2.191, -0.003, 0.776); force (-2.461, -0.359, 2.527)
C5: at (-1.452, 0.464, -0.115); force (3.735, -2.527, 1.809)
C6: at (0.130, -0.011, 0.026); force (-9.954, 9.995, -10.171)
C7: at (0.736, 0.503, -0.996); force (5.208, -4.701, 2.070)
O8: at (1.967, -0.200, -1.088); force (2.745, 2.930, -2.903)
C9: at (2.920, 0.454, -2.397); force (-0.026, -9.864, 9.396)
F10: at (2.247, -0.038, -3.281); force (-0.872, -4.546, -6.109)
F11: at (2.714, 1.596, -2.451); force (1.326, 11.024, 0.700)
F12: at (4.172, -0.076, -2.017); force (-2.672, 1.917, -2.244)
H13: at (-1.779, -2.430, 2.776); force (0.781, -5.258, 7.173)
H14: at (-2.293, 0.782, 3.297); force (-0.203, 0.901, -0.190)
H15: at (-1.739, 0.980, -1.070); force (-0.013, -0.292, 0.944)
H16: at (0.399, -0.483, 0.722); force (3.994, -6.883, 9.698)
H17: at (0.433, 0.984, -1.820); force (-1.439, 1.985, -2.563)

NC/C=C\c1cccs1

Energy above the relaxed shape: 4.794 eV

N1: at (-2.409, 2.147, 0.106); force (-5.909, 0.262, -1.246)
C2: at (-1.781, 1.033, -0.281); force (7.618, -4.205, -2.012)
C3: at (-0.237, 1.421, -1.059); force (-19.149, 9.609, -1.116)
C4: at (0.831, 1.026, -0.919); force (14.383, -9.805, 3.844)
C5: at (1.027, -0.361, -0.202); force (5.607, 7.979, -0.950)
C6: at (0.336, -1.363, -0.002); force (-4.931, -9.919, 1.076)
C7: at (1.174, -2.602, 0.621); force (-5.278, 2.038, -1.222)
C8: at (2.357, -2.160, 0.940); force (3.553, -1.724, 1.542)
S9: at (2.642, -0.558, 0.575); force (0.032, 1.611, -1.144)
H10: at (-2.084, 2.668, 0.839); force (1.733, 1.083, 2.008)
H11: at (-3.312, 1.736, 0.460); force (0.677, 1.427, -0.499)
H12: at (-1.484, 0.307, 0.487); force (0.154, 0.375, 0.457)
H13: at (-2.097, 0.316, -1.038); force (-1.586, 0.955, -0.354)
H14: at (-0.448, 2.482, -1.508); force (0.442, -1.975, 0.406)
H15: at (1.750, 1.403, -1.244); force (1.043, 0.804, -0.676)
H16: at (-0.751, -1.600, -0.348); force (2.165, 0.676, 0.540)
H17: at (0.575, -3.477, 0.884); force (0.901, -0.014, -0.214)
H18: at (3.232, -2.749, 1.368); force (-1.455, 0.822, -0.440)

CC(=O)Nc1ccc(S(C)(=O)=O)o1

Energy above the relaxed shape: 0.981 eV

C1: at (0.368, -3.526, -2.340); force (-0.008, -0.005, -0.029)
C2: at (0.260, -2.872, -0.988); force (-0.045, 0.315, 0.488)
O3: at (0.438, -3.456, 0.058); force (0.030, -0.121, -0.013)
N4: at (-0.028, -1.525, -1.031); force (-0.464, 2.372, 0.407)
C5: at (-0.174, -0.572, 0.053); force (2.600, -13.145, 2.476)
C6: at (-0.066, -0.944, 1.430); force (-0.449, 2.150, -1.635)
C7: at (-0.296, 0.333, 2.027); force (0.135, -0.704, 0.094)
C8: at (-0.495, 1.206, 1.009); force (-0.304, 1.715, 0.669)
S9: at (-0.864, 2.904, 1.011); force (0.030, -0.224, -0.020)
C10: at (0.627, 3.658, 0.447); force (-0.039, 0.070, 0.007)
O11: at (-1.873, 3.155, 0.030); force (0.017, 0.031, -0.043)
O12: at (-1.059, 3.255, 2.384); force (0.016, -0.021, -0.018)
O13: at (-0.400, 0.568, -0.202); force (-1.587, 7.782, -1.702)
H14: at (1.396, -3.438, -2.692); force (-0.004, 0.009, 0.001)
H15: at (-0.291, -3.071, -3.075); force (0.005, 0.002, -0.003)
H16: at (0.131, -4.579, -2.233); force (-0.002, 0.024, 0.016)
H17: at (-0.200, -1.081, -1.915); force (0.053, -0.301, -0.332)
H18: at (0.119, -1.888, 1.905); force (0.004, -0.063, -0.350)
H19: at (-0.326, 0.581, 3.072); force (-0.018, 0.106, -0.004)
H20: at (1.418, 3.453, 1.162); force (0.003, -0.004, -0.003)
H21: at (0.865, 3.267, -0.539); force (0.001, 0.011, 0.003)
H22: at (0.421, 4.725, 0.391); force (0.028, 0.003, -0.010)

N#Cc1ccc(CC(=O)[C@@H](O)Cl)cc1

Energy above the relaxed shape: 0.769 eV

N1: at (-4.219, 2.578, -1.703); force (-0.034, 0.017, -0.016)
C2: at (-3.223, 2.163, -1.283); force (0.033, -0.015, 0.012)
C3: at (-1.990, 1.648, -0.762); force (0.024, -0.016, 0.010)
C4: at (-0.854, 1.607, -1.573); force (-0.021, 0.023, -0.026)
C5: at (0.335, 1.110, -1.062); force (0.009, -0.010, 0.005)
C6: at (0.408, 0.651, 0.254); force (-0.004, 0.021, -0.043)
C7: at (1.701, 0.080, 0.775); force (-0.034, -0.056, 0.042)
C8: at (1.932, -1.333, 0.291); force (0.018, -0.342, -0.077)
O9: at (2.967, -1.698, -0.215); force (-0.016, -0.290, -0.099)
C10: at (0.820, -2.371, 0.465); force (-2.104, 1.528, 0.726)
O11: at (0.913, -3.513, -0.176); force (6.446, -1.248, -1.651)
Cl12: at (0.716, -2.618, 2.272); force (0.105, 0.110, 0.363)
C13: at (-0.732, 0.696, 1.055); force (0.020, -0.012, 0.043)
C14: at (-1.927, 1.192, 0.555); force (-0.040, 0.019, -0.019)
H15: at (-0.911, 1.964, -2.591); force (0.004, -0.009, 0.023)
H16: at (1.216, 1.080, -1.690); force (-0.007, 0.000, 0.007)
H17: at (2.556, 0.669, 0.450); force (0.007, -0.007, -0.010)
H18: at (1.689, 0.057, 1.865); force (0.000, -0.007, -0.021)
H19: at (-0.161, -2.001, 0.187); force (-0.070, 0.737, 0.380)
H20: at (2.065, -3.524, -0.339); force (-4.346, -0.439, 0.357)
H21: at (-0.684, 0.336, 2.074); force (-0.002, -0.002, -0.007)
H22: at (-2.811, 1.228, 1.176); force (0.012, -0.001, 0.001)

CC(C)(C)/C=C(/O)CCC(=O)O

Energy above the relaxed shape: 6.089 eV

C1: at (1.675, 1.934, 0.220); force (11.196, 3.163, -10.146)
C2: at (0.623, 1.541, 0.788); force (-15.440, -2.996, 7.445)
C3: at (0.318, 2.358, 2.169); force (2.808, -0.965, 0.079)
C4: at (-0.783, 1.955, -0.019); force (4.358, -4.157, 1.166)
C5: at (0.487, 0.016, 1.184); force (1.200, 3.708, 3.218)
C6: at (0.483, -0.976, 0.370); force (-0.174, -5.752, 1.939)
O7: at (0.591, -2.265, 0.955); force (1.054, 4.082, 4.066)
C8: at (0.336, -1.149, -1.016); force (4.829, 1.722, -2.831)
C9: at (-0.927, -1.616, -1.538); force (-3.258, 2.740, 1.270)
C10: at (-1.183, -3.069, -1.477); force (-6.774, 9.034, -5.171)
O11: at (-0.609, -3.907, -1.067); force (7.775, -9.045, 5.585)
O12: at (-2.339, -3.359, -2.121); force (-0.019, 8.643, -2.799)
H13: at (2.569, 1.730, 0.716); force (1.644, -1.071, 1.032)
H14: at (1.801, 1.340, -0.916); force (0.010, 1.682, 2.841)
H15: at (1.922, 3.004, -0.038); force (-1.374, -0.629, 0.177)
H16: at (0.369, 3.428, 1.893); force (-0.155, -0.456, 0.447)
H17: at (1.245, 2.101, 2.878); force (-2.078, 0.724, -1.148)
H18: at (-0.638, 2.098, 2.668); force (0.696, 0.061, -0.469)
H19: at (-0.825, 2.914, -0.158); force (0.220, 5.683, -0.888)
H20: at (-0.793, 1.473, -0.936); force (-0.154, -0.988, -1.834)
H21: at (-1.593, 1.718, 0.533); force (-2.495, -1.257, 1.854)
H22: at (0.580, -0.221, 2.325); force (-0.192, 0.409, -2.337)
H23: at (0.380, -2.932, 0.404); force (-1.071, -3.147, -3.124)
H24: at (1.153, -1.897, -1.408); force (-1.090, 1.454, 0.815)
H25: at (0.730, -0.106, -1.284); force (-1.184, -1.400, -1.270)
H26: at (-1.044, -1.277, -2.534); force (-0.098, -0.112, -1.298)
H27: at (-1.794, -0.967, -1.019); force (1.489, -1.896, -0.842)
H28: at (-2.393, -4.152, -1.839); force (-1.726, -9.237, 2.221)